Conformers (computed, gas phase, atoms numbered as in the SMILES, hydrogens last, ±0.4 kJ/mol)

**C/N=C(\CF)Cc1ccc([N+](=O)[O-])cc1**

| conformer | shape | relative energy (kJ/mol) |
| --- | --- | --- |
| 1 | N2-C3-C4-F5 -169°; N2-C3-C6-C7 -104°; C3-C6-C7-C8 -109°; C9-C10-N11-O12 0° | 0.00 |
| 2 | N2-C3-C4-F5 180°; N2-C3-C6-C7 1°; C3-C6-C7-C8 -90°; C9-C10-N11-O12 0° | 5.09 |

**C/N=C(/CF)Cc1ccco1**

| conformer | shape | relative energy (kJ/mol) |
| --- | --- | --- |
| 1 | N2-C3-C4-F5 136°; N2-C3-C6-C7 105°; C3-C6-C7-C8 108° | 0.00 |
| 2 | N2-C3-C4-F5 -136°; N2-C3-C6-C7 -99°; C3-C6-C7-C8 -113° | 0.67 |
| 3 | N2-C3-C4-F5 130°; N2-C3-C6-C7 85°; C3-C6-C7-C8 -117° | 2.32 |
| 4 | N2-C3-C4-F5 142°; N2-C3-C6-C7 -82°; C3-C6-C7-C8 -70° | 5.76 |

**C/N=C(\CF)Cc1ccco1**

| conformer | shape | relative energy (kJ/mol) |
| --- | --- | --- |
| 1 | N2-C3-C4-F5 155°; N2-C3-C6-C7 115°; C3-C6-C7-C8 111° | 0.00 |
| 2 | N2-C3-C4-F5 -171°; N2-C3-C6-C7 -108°; C3-C6-C7-C8 37° | 1.05 |
| 3 | N2-C3-C4-F5 149°; N2-C3-C6-C7 105°; C3-C6-C7-C8 -101° | 2.74 |
| 4 | N2-C3-C4-F5 56°; N2-C3-C6-C7 -122°; C3-C6-C7-C8 -120° | 4.15 |

**C/N=C(\CF)Oc1ccccc1**

| conformer | shape | relative energy (kJ/mol) |
| --- | --- | --- |
| 1 | N2-C3-C4-F5 54°; N2-C3-O6-C7 2°; C3-O6-C7-C8 94° | 0.00 |
| 2 | N2-C3-C4-F5 -180°; N2-C3-O6-C7 -1°; C3-O6-C7-C8 107° | 6.45 |
| 3 | N2-C3-C4-F5 57°; N2-C3-O6-C7 -127°; C3-O6-C7-C8 25° | 12.92 |
| 4 | N2-C3-C4-F5 -57°; N2-C3-O6-C7 -134°; C3-O6-C7-C8 34° | 16.46 |

**C/N=C(\CF)c1ccc(Cl)cc1**

| conformer | shape | relative energy (kJ/mol) |
| --- | --- | --- |
| 1 | N2-C3-C4-F5 108°; N2-C3-C6-C7 9° | 0.00 |
| 2 | N2-C3-C4-F5 54°; N2-C3-C6-C7 158° | 2.31 |

**C/N=C(\CN(C)C)C(C)(C)C**

| conformer | shape | relative energy (kJ/mol) |
| --- | --- | --- |
| 1 | N2-C3-C4-N5 -55°; C3-C4-N5-C6 -63°; N2-C3-C8-C9 124° | 0.00 |
| 2 | N2-C3-C4-N5 117°; C3-C4-N5-C6 -70°; N2-C3-C8-C9 152° | 0.57 |
| 3 | N2-C3-C4-N5 105°; C3-C4-N5-C6 170°; N2-C3-C8-C9 -24° | 5.83 |
| 4 | N2-C3-C4-N5 88°; C3-C4-N5-C6 77°; N2-C3-C8-C9 169° | 24.61 |